## Fish of single atoms of H, Na and O, Na5H5O5, calculated

Start (Å):
O (4.69, -0.03, -0.02); H (3.03, 0.74, 0.03); Na (1.74, 1.44, 0.07); O (0.20, 2.18, 0.13); H (-1.08, 1.49, -0.17); Na (-2.32, 0.24, -0.12); O (-3.43, -0.71, -0.05); H (-4.75, -1.57, 0.08); Na (-4.66, -0.02, -0.00); O (-4.54, 1.66, 0.06); H (-3.61, 0.67, 0.06); Na (-0.97, -1.44, 0.03); O (0.16, -2.25, 0.00); H (1.73, -1.53, -0.02); Na (3.13, -0.78, -0.05)

Relaxed: Na5H5O5
Energy released: 1089 kcal/mol, ±2%

Relaxed positions (Å):
O 3.58 -0.23 -0.15
H 4.37 0.30 -0.11
Na 1.50 0.28 -0.47
O -0.36 1.14 0.40
H -0.11 1.84 1.01
Na -2.46 1.46 -0.27
O -3.06 -0.80 -0.12
H -3.12 -1.46 -0.81
Na -4.95 0.11 0.42
O -4.46 2.12 0.23
H -4.83 2.99 0.34
Na -0.97 -0.98 0.64
O 0.82 -1.95 -0.27
H 0.46 -2.54 -0.94
Na 2.94 -2.19 0.11


## Snake of single atoms of Be and O, Be6O6

Start (Å):
Be (0.14, 0.08, 0.05); O (0.96, 1.55, 0.07); Be (2.40, 2.24, -0.05); Be (3.58, 1.28, -0.09); Be (4.50, -0.24, 0.02); O (5.50, -1.76, -0.06); Be (6.94, -2.30, -0.03); O (8.15, -1.03, 0.01); Be (9.16, 0.43, 0.06); O (10.12, 1.86, -0.02); O (11.62, 2.16, 0.06); O (12.61, 0.79, 0.02)

Relaxed: Be6O6
Energy released: 13.0 eV, ±2%

Heated to 2200 K, 1.5 ps at each temperature: Be6O4 and O2 (oxygen)


## Spiral of single atoms of F and Li, Li13F15

Start (Å):
Li (-1.88, -0.14, -0.04); F (-1.47, -1.80, 0.11); F (0.08, -2.87, -0.04); Li (1.98, -2.35, -0.01); F (3.41, -1.02, 0.07); F (3.74, 0.83, 0.10); F (3.10, 2.55, -0.01); F (1.84, 3.82, -0.01); F (0.07, 4.51, 0.08); Li (-1.80, 4.46, -0.00); F (-3.49, 3.54, 0.07); Li (-4.70, 2.10, -0.12); Li (-5.45, 0.45, 0.00); Li (-5.55, -1.47, -0.16); Li (-4.90, -3.34, -0.00); Li (-3.75, -4.70, -0.02); F (-2.06, -5.82, 0.03); F (-0.28, -6.32, -0.03); F (1.56, -6.47, -0.09); F (3.46, -5.73, -0.01); Li (5.12, -4.77, 0.09); Li (6.21, -3.24, -0.06); Li (7.25, -1.62, -0.13); F (7.37, 0.28, -0.04); F (7.20, 2.08, -0.03); Li (6.65, 4.09, 0.01); Li (5.48, 5.41, -0.01); F (4.21, 6.88, 0.04)

Relaxed: Li13F13 and F2
Energy released: 5055 kJ/mol, ±2%

Relaxed positions (Å):
Li -1.93 -1.05 0.48
F -3.03 -1.80 -0.78
F -0.77 -2.39 0.57
Li 0.88 -2.70 1.05
F 2.22 -1.74 1.68
F 4.22 -1.12 0.07
F 5.30 3.32 2.64
F 5.11 4.64 3.08
F 2.31 3.70 -0.06
Li 2.46 2.67 -1.57
F 0.72 2.27 -1.67
Li -0.91 1.75 -1.30
Li -2.52 2.20 0.70
Li -3.59 -0.26 -1.24
Li -1.76 -3.11 -0.84
Li 0.75 -4.58 -1.10
F -0.84 -4.36 -1.58
F -0.04 -6.70 -1.25
F 0.72 -7.84 -0.95
F 1.89 -3.70 -0.13
Li 3.10 -2.46 0.22
Li 3.37 -0.38 1.57
Li 4.49 0.59 -0.33
F 3.91 1.26 1.29
F 4.09 2.05 -1.25
Li 3.74 2.83 0.47
Li 0.61 3.25 -0.10
F -1.13 2.99 0.14


## Stick-man of single atoms of Cl and Na, Na7Cl11

Start (Å):
Cl 1.38 2.13 -0.05
Cl -1.30 2.17 -0.05
Na -2.58 0.00 0.06
Cl -1.23 -2.19 0.07
Na 1.26 -2.13 -0.01
Na 0.06 -5.02 -0.05
Cl -0.00 -7.64 0.02
Cl 0.02 -10.08 0.11
Na -5.82 -4.74 0.05
Na -3.45 -4.98 -0.10
Cl 3.54 -4.61 -0.02
Na 5.80 -4.43 -0.00
Cl -4.18 -16.82 0.01
Na -2.96 -14.82 0.08
Cl -1.69 -12.90 0.05
Cl 1.83 -12.87 -0.12
Cl 2.86 -14.90 0.11
Cl 4.22 -16.73 0.03

Relaxed: Na7Cl9 and Cl2
Energy released: 400 kcal/mol, ±2%

Heated to 2200 K, 1.5 ps at each temperature: Na7Cl7 and 2 Cl2 (chlorine)